Computed forces (eV/Å, ±0.009) and positions (Å), distorted molecules. Atoms in the order of the SMILES, hydrogens last

C=C[C@@H](OC/C=C\CC(=O)O)C(N)=O

Energy above the relaxed shape: 8.502 eV

atom	Fx (eV/Å)	Fy (eV/Å)	Fz (eV/Å)	x (Å)	y (Å)	z (Å)
C1	-21.680	12.437	-5.111	-1.505	2.177	0.918
C2	18.170	-9.480	10.363	-0.688	1.569	1.360
C3	1.561	-4.170	12.206	0.559	1.278	0.537
O4	1.318	2.907	-7.208	0.512	1.506	-0.672
C5	-5.795	-3.509	-4.444	-0.011	0.574	-1.451
C6	2.980	1.405	0.327	0.629	-0.725	-1.705
C7	-0.920	-4.694	5.320	0.519	-1.921	-1.263
C8	-4.374	-0.500	2.956	-0.475	-2.221	-0.173
C9	5.422	2.179	0.864	-1.443	-3.465	-0.438
O10	0.079	-3.425	-2.763	-0.898	-4.261	-1.107
O11	-2.472	0.337	1.393	-2.509	-3.664	0.242
C12	-5.710	-0.173	-7.801	1.892	1.974	1.268
N13	3.705	5.624	-2.225	2.390	2.726	0.283
O14	2.156	-0.758	6.078	2.200	1.862	2.357
H15	-0.219	0.817	-3.064	-1.663	2.366	-0.063
H16	2.894	-0.746	-1.670	-2.534	2.516	1.569
H17	0.190	-0.965	-0.942	-0.568	1.558	2.470
H18	0.904	0.905	-1.983	0.620	0.188	0.991
H19	0.906	0.600	-0.255	-1.050	0.281	-1.080
H20	0.541	1.328	2.262	-0.235	0.794	-2.587
H21	2.182	1.434	-1.939	1.600	-0.759	-2.046
H22	-1.485	1.849	-1.750	1.356	-2.737	-1.097
H23	0.282	-0.672	-2.240	-0.126	-2.260	0.949
H24	0.544	1.595	-0.906	-1.310	-1.561	0.096
H25	0.033	0.062	-0.085	-2.811	-4.565	0.060
H26	1.046	-2.134	3.584	1.925	3.137	-0.663
H27	-2.257	-2.249	-0.968	3.181	3.439	0.624

C=C(C)COC(=O)/C=C/[Si](C)(C)C

Energy above the relaxed shape: 1.040 eV

atom	Fx (eV/Å)	Fy (eV/Å)	Fz (eV/Å)	x (Å)	y (Å)	z (Å)
C1	0.026	-0.019	0.010	3.370	-3.985	1.367
C2	-0.031	0.017	-0.011	2.121	-3.643	1.051
C3	0.013	-0.007	0.041	0.929	-4.041	1.865
C4	0.010	0.021	-0.030	1.846	-2.853	-0.189
O5	-0.013	-0.005	-0.045	1.155	-1.650	0.199
C6	0.147	-0.188	0.407	0.695	-0.908	-0.825
O7	-0.069	0.101	0.015	0.845	-1.206	-1.985
C8	-0.160	0.673	3.928	-0.005	0.300	-0.325
C9	0.022	0.017	0.386	-0.588	1.161	-1.167
Si10	-0.008	0.035	0.067	-1.492	2.709	-0.642
C11	-0.025	-0.009	-0.017	-0.687	4.172	-1.477
C12	0.004	0.019	-0.019	-3.273	2.570	-1.184
C13	-0.032	0.020	-0.001	-1.388	2.879	1.213
H14	0.000	0.003	0.005	3.581	-4.592	2.237
H15	0.008	0.003	-0.007	4.207	-3.672	0.760
H16	-0.005	-0.004	-0.011	0.231	-4.628	1.265
H17	-0.005	0.012	-0.024	1.224	-4.631	2.730
H18	-0.003	0.001	-0.002	0.391	-3.158	2.210
H19	-0.008	-0.009	0.001	1.208	-3.406	-0.880
H20	-0.005	-0.005	0.006	2.763	-2.586	-0.711
H21	0.070	-0.611	-4.692	-0.019	0.472	1.073
H22	0.033	-0.051	0.001	-0.503	0.906	-2.222
H23	0.003	0.004	0.002	-0.721	4.070	-2.562
H24	0.003	-0.007	-0.001	-1.200	5.098	-1.212
H25	0.018	0.003	0.008	0.358	4.268	-1.182
H26	0.012	-0.016	-0.002	-3.826	3.476	-0.931
H27	-0.002	0.002	0.007	-3.345	2.424	-2.262
H28	-0.008	-0.011	0.006	-3.766	1.728	-0.699
H29	0.001	-0.002	-0.002	-0.354	2.946	1.551
H30	0.009	0.013	-0.011	-1.856	2.033	1.719
H31	-0.002	0.001	-0.011	-1.903	3.785	1.539